Computed bond strengths (gas phase, 298.15 K, ±0.02 eV)

**CC(=O)OC(Cl)Cc1ccco1**

| bond | radicals formed | bond dissociation enthalpy (eV) |
| --- | --- | --- |
| C-C | [CH3] + O=[C]OC(Cl)Cc1ccco1 | 4.132 |
| C-O | C[C]=O + [O]C(Cl)Cc1ccco1 | 4.217 |
| C-O | CC([O])=O + Cl[CH]Cc1ccco1 | 3.827 |
| C-Cl | CC(=O)O[CH]Cc1ccco1 + [Cl] | 3.655 |
| C-C | CC(=O)O[CH]Cl + [CH2]c1ccco1 | 3.288 |
| C-C | [CH2]C(Cl)OC(C)=O + [c]1ccco1 | 4.885 |
| C-H | [CH2]C(=O)OC(Cl)Cc1ccco1 + [H] | 4.278 |
| C-H | CC(=O)O[C](Cl)Cc1ccco1 + [H] | 4.339 |
| C-H | CC(=O)OC(Cl)[CH]c1ccco1 + [H] | 3.740 |
| C-H | CC(=O)OC(Cl)Cc1[c]cco1 + [H] | 5.210 |
| C-H | CC(=O)OC(Cl)Cc1c[c]co1 + [H] | 5.204 |
| C-H | CC(=O)OC(Cl)Cc1cc[c]o1 + [H] | 5.206 |

**CC(=O)OC(S)CC1CC1**

| bond | radicals formed | bond dissociation enthalpy (eV) |
| --- | --- | --- |
| C-C | [CH3] + O=[C]OC(S)CC1CC1 | 4.108 |
| C-O | C[C]=O + [O]C(S)CC1CC1 | 4.250 |
| C-O | CC([O])=O + S[CH]CC1CC1 | 3.686 |
| C-S | CC(=O)O[CH]CC1CC1 + [SH] | 3.248 |
| C-C | CC(=O)O[CH]S + [CH2]C1CC1 | 3.722 |
| C-C | [CH2]C(S)OC(C)=O + [CH]1CC1 | 4.316 |
| C-H | [CH2]C(=O)OC(S)CC1CC1 + [H] | 4.271 |
| C-H | CC(=O)O[C](S)CC1CC1 + [H] | 4.195 |
| S-H | CC(=O)OC([S])CC1CC1 + [H] | 3.830 |
| C-H | CC(=O)OC(S)[CH]C1CC1 + [H] | 4.224 |
| C-H | CC(=O)OC(S)C[C]1CC1 + [H] | 4.642 |
| C-H | CC(=O)OC(S)CC1[CH]C1 + [H] | 4.727 |

**CC(=O)OC(S)C[SiH3]**

| bond | radicals formed | bond dissociation enthalpy (eV) |
| --- | --- | --- |
| C-C | [CH3] + O=[C]OC(S)C[SiH3] | 4.119 |
| C-O | C[C]=O + [O]C(S)C[SiH3] | 4.248 |
| C-O | CC([O])=O + [SiH3]C[CH]S | 3.625 |
| C-S | CC(=O)O[CH]C[SiH3] + [SH] | 3.171 |
| C-C | CC(=O)O[CH]S + [CH2][SiH3] | 3.716 |
| C-Si | [CH2]C(S)OC(C)=O + [SiH3] | 3.760 |
| C-H | [CH2]C(=O)OC(S)C[SiH3] + [H] | 4.273 |
| C-H | CC(=O)O[C](S)C[SiH3] + [H] | 4.137 |
| S-H | CC(=O)OC([S])C[SiH3] + [H] | 3.826 |
| C-H | CC(=O)OC(S)[CH][SiH3] + [H] | 4.240 |
| Si-H | CC(=O)OC(S)C[SiH2] + [H] | 4.022 |